Electron affinities of radicals, calculated (isolated molecules, 298.15 K, from a machine-learned potential, ±0.02 eV):

{"radical": "[C]#CCC#CCC(=O)O", "anion": "[C-]#CCC#CCC(=O)O", "electron_affinity_ev": 3.484}
{"radical": "C#CCC#C[CH]C(=O)O", "anion": "C#CCC#C[CH-]C(=O)O", "electron_affinity_ev": 2.128}
{"radical": "C#CCC#CCC([O])=O", "anion": "C#CCC#CCC(=O)[O-]", "electron_affinity_ev": 3.640}
{"radical": "[C]#CCC#CCC(=O)OC", "anion": "[C-]#CCC#CCC(=O)OC", "electron_affinity_ev": 3.071}
{"radical": "C#CCC#C[CH]C(=O)OC", "anion": "C#CCC#C[CH-]C(=O)OC", "electron_affinity_ev": 1.995}
{"radical": "[C]#CCC#CCC1CC1", "anion": "[C-]#CCC#CCC1CC1", "electron_affinity_ev": 3.055}
{"radical": "[C]#CCC#CCC=O", "anion": "[C-]#CCC#CCC=O", "electron_affinity_ev": 3.199}
{"radical": "C#CCC#C[CH]C=O", "anion": "C#CCC#C[CH-]C=O", "electron_affinity_ev": 2.175}
{"radical": "[C]#CCC#CCOC(C)=O", "anion": "[C-]#CCC#CCOC(C)=O", "electron_affinity_ev": 3.156}
{"radical": "C#CCC#CCOC([CH2])=O", "anion": "C#CCC#CCOC([CH2-])=O", "electron_affinity_ev": 1.912}
{"radical": "[C]#CCC#CCS", "anion": "[C-]#CCC#CCS", "electron_affinity_ev": 3.122}
{"radical": "C#CCC#CC[S]", "anion": "C#CCC#CC[S-]", "electron_affinity_ev": 2.290}
{"radical": "C=CCC#C[CH]C(=O)OC", "anion": "C=CCC#C[CH-]C(=O)OC", "electron_affinity_ev": 1.911}
{"radical": "C=CCC#C[CH]C(C)=O", "anion": "C=CCC#C[CH-]C(C)=O", "electron_affinity_ev": 1.984}
{"radical": "[CH2]C(=O)CC#CCC=C", "anion": "C=CCC#CCC([CH2-])=O", "electron_affinity_ev": 2.055}